# Computed reaction enthalpies from bond strengths (isolated molecules, 298.15 K, bond dissociation enthalpies in kJ/mol, from a machine-learned potential, ±2 kJ/mol)

C=C(C)COC(C)=S + C (methane) → CC(C)=S + C=C(C)CO; broken C-O in C=C(C)COC(C)=S 399.2, C-H in C (methane) 438.0; formed C-C in CC(C)=S 355.0, O-H in C=C(C)CO 440.5; ΔH 837.2 - 795.5 = 41.7 kJ/mol

CON1CC(N)CC1=O + C (methane) → CN (methylamine) + CON1CCCC1=O; broken N-C in CON1CC(N)CC1=O 357.0, C-H in C (methane) 438.0; formed N-C in CN (methylamine) 352.4, C-H in CON1CCCC1=O 413.9; ΔH 795.0 - 766.3 = 28.7 kJ/mol